## Enthalpies of homolysis, computed (isolated molecules, 298.15 K, ±0.02 eV)

### COc1cccc(-c2ccccc2)n1

bond: radicals formed, enthalpy of homolysis (eV)
C-O: [CH3] + [O]c1cccc(-c2ccccc2)n1, 3.172
C-O: C[O] + [c]1cccc(-c2ccccc2)n1, 4.520
C-C: COc1ccc[c]n1 + [c]1ccccc1, 4.983
C-H: [CH2]Oc1cccc(-c2ccccc2)n1 + [H], 4.265
C-H: COc1[c]ccc(-c2ccccc2)n1 + [H], 4.989
C-H: COc1c[c]cc(-c2ccccc2)n1 + [H], 4.873
C-H: COc1cc[c]c(-c2ccccc2)n1 + [H], 4.907
C-H: COc1cccc(-c2[c]cccc2)n1 + [H], 4.835
C-H: COc1cccc(-c2c[c]ccc2)n1 + [H], 4.878
C-H: COc1cccc(-c2cc[c]cc2)n1 + [H], 4.895

### COc1cccc(C#N)n1

C-O: [CH3] + N#Cc1cccc([O])n1, 3.343
C-O: C[O] + N#Cc1ccc[c]n1, 4.600
C-C: COc1ccc[c]n1 + [C]#N, 5.519
C-H: [CH2]Oc1cccc(C#N)n1 + [H], 4.298
C-H: COc1[c]ccc(C#N)n1 + [H], 4.996
C-H: COc1c[c]cc(C#N)n1 + [H], 4.911
C-H: COc1cc[c]c(C#N)n1 + [H], 5.028

### COc1cccc(C(=O)O)n1

C-O: [CH3] + [O]c1cccc(C(=O)O)n1, 3.217
C-O: C[O] + O=C(O)c1ccc[c]n1, 4.584
C-C: COc1ccc[c]n1 + O=[C]O, 4.454
C-O: COc1cccc([C]=O)n1 + [OH], 4.852
C-H: [CH2]Oc1cccc(C(=O)O)n1 + [H], 4.303
C-H: COc1[c]ccc(C(=O)O)n1 + [H], 5.012
C-H: COc1c[c]cc(C(=O)O)n1 + [H], 4.900
C-H: COc1cc[c]c(C(=O)O)n1 + [H], 5.073
O-H: COc1cccc(C([O])=O)n1 + [H], 4.835

### COc1cccc(C(C)=O)n1

C-O: [CH3] + CC(=O)c1cccc([O])n1, 3.205
C-O: C[O] + CC(=O)c1ccc[c]n1, 4.542
C-C: COc1ccc[c]n1 + C[C]=O, 4.097
C-C: COc1cccc([C]=O)n1 + [CH3], 3.819
C-H: [CH2]Oc1cccc(C(C)=O)n1 + [H], 4.274
C-H: COc1[c]ccc(C(C)=O)n1 + [H], 4.984
C-H: COc1c[c]cc(C(C)=O)n1 + [H], 4.876
C-H: COc1cc[c]c(C(C)=O)n1 + [H], 5.041
C-H: [CH2]C(=O)c1cccc(OC)n1 + [H], 4.151

### COc1cccc(C(C)C)n1

C-O: [CH3] + CC(C)c1cccc([O])n1, 3.167
C-O: C[O] + CC(C)c1ccc[c]n1, 4.516
C-C: COc1ccc[c]n1 + C[CH]C, 4.282
C-C: C[CH]c1cccc(OC)n1 + [CH3], 3.319
C-H: [CH2]Oc1cccc(C(C)C)n1 + [H], 4.261
C-H: COc1[c]ccc(C(C)C)n1 + [H], 4.981
C-H: COc1c[c]cc(C(C)C)n1 + [H], 4.862
C-H: COc1cc[c]c(C(C)C)n1 + [H], 4.955
C-H: COc1cccc([C](C)C)n1 + [H], 3.733
C-H: [CH2]C(C)c1cccc(OC)n1 + [H], 4.439

### COc1cccc(C(F)(F)F)n1

C-O: [CH3] + [O]c1cccc(C(F)(F)F)n1, 3.326
C-O: C[O] + FC(F)(F)c1ccc[c]n1, 4.601
C-C: COc1ccc[c]n1 + F[C](F)F, 4.580
C-F: COc1cccc([C](F)F)n1 + [F], 5.150
C-H: [CH2]Oc1cccc(C(F)(F)F)n1 + [H], 4.294
C-H: COc1[c]ccc(C(F)(F)F)n1 + [H], 4.996
C-H: COc1c[c]cc(C(F)(F)F)n1 + [H], 4.904
C-H: COc1cc[c]c(C(F)(F)F)n1 + [H], 5.023

### COc1cccc(C(N)=O)n1

C-O: [CH3] + NC(=O)c1cccc([O])n1, 3.164
C-O: C[O] + NC(=O)c1ccc[c]n1, 4.539
C-C: COc1ccc[c]n1 + N[C]=O, 4.337
C-N: COc1cccc([C]=O)n1 + [NH2], 4.508
C-H: [CH2]Oc1cccc(C(N)=O)n1 + [H], 4.284
C-H: COc1[c]ccc(C(N)=O)n1 + [H], 4.996
C-H: COc1c[c]cc(C(N)=O)n1 + [H], 4.884
C-H: COc1cc[c]c(C(N)=O)n1 + [H], 5.064
N-H: COc1cccc(C([NH])=O)n1 + [H], 5.027

### COc1cccc(C2CC2)n1

C-O: [CH3] + [O]c1cccc(C2CC2)n1, 3.127
C-O: C[O] + [c]1cccc(C2CC2)n1, 4.596
C-C: COc1ccc[c]n1 + [CH]1CC1, 4.835
C-H: [CH2]Oc1cccc(C2CC2)n1 + [H], 4.257
C-H: COc1[c]ccc(C2CC2)n1 + [H], 4.993
C-H: COc1c[c]cc(C2CC2)n1 + [H], 4.867
C-H: COc1cc[c]c(C2CC2)n1 + [H], 4.964
C-H: COc1cccc([C]2CC2)n1 + [H], 4.357
C-H: COc1cccc(C2[CH]C2)n1 + [H], 4.721